Conformers of C=C[C@H](OC/C=C\S)N(C)C (calculated, gas phase, atoms numbered as in the SMILES, hydrogens last, ±0.4 kJ/mol)

conformer	shape	relative energy (kJ/mol)
1	C1-C2-C3-O4 5°; C2-C3-O4-C5 87°; C3-O4-C5-C6 76°; O4-C5-C6-C7 63°; C6-C7-S8-H20 -18°	0.0
2	C1-C2-C3-O4 -6°; C2-C3-O4-C5 124°; C3-O4-C5-C6 -69°; O4-C5-C6-C7 122°; C6-C7-S8-H20 -161°	3.2
3	C1-C2-C3-O4 3°; C2-C3-O4-C5 86°; C3-O4-C5-C6 -174°; O4-C5-C6-C7 19°; C6-C7-S8-H20 -4°	4.9
4	C1-C2-C3-O4 8°; C2-C3-O4-C5 85°; C3-O4-C5-C6 -173°; O4-C5-C6-C7 111°; C6-C7-S8-H20 -6°	6.4
5	C1-C2-C3-O4 3°; C2-C3-O4-C5 86°; C3-O4-C5-C6 86°; O4-C5-C6-C7 139°; C6-C7-S8-H20 -155°	7.7